# Conformers, computed (gas phase, atoms numbered as in the SMILES, hydrogens last, machine-learned potential, ±0.1 kcal/mol)

## CC(=O)C[C@H](C#N)c1cccs1

conformer	shape	ΔE (kcal/mol)
1	C1-C2-C4-C5 -159°; C2-C4-C5-C6 -164°; C4-C5-C8-C9 -95°	0.00
2	C1-C2-C4-C5 -161°; C2-C4-C5-C6 -164°; C4-C5-C8-C9 -96°	0.01
3	C1-C2-C4-C5 162°; C2-C4-C5-C6 -70°; C4-C5-C8-C9 107°	0.39
4	C1-C2-C4-C5 162°; C2-C4-C5-C6 -70°; C4-C5-C8-C9 -112°	0.95
5	C1-C2-C4-C5 171°; C2-C4-C5-C6 61°; C4-C5-C8-C9 97°	2.16

## NC[C@H](CCl)CC(F)(F)F

conformer	shape	ΔE (kcal/mol)
1	H11-N1-C2-C3 93°; N1-C2-C3-C4 66°; C2-C3-C4-Cl5 67°; C2-C3-C6-C7 -60°; C3-C6-C7-F8 73°	0.00
2	H11-N1-C2-C3 87°; N1-C2-C3-C4 67°; C2-C3-C4-Cl5 173°; C2-C3-C6-C7 -60°; C3-C6-C7-F8 -48°	0.05
3	H11-N1-C2-C3 -79°; N1-C2-C3-C4 -60°; C2-C3-C4-Cl5 -67°; C2-C3-C6-C7 -168°; C3-C6-C7-F8 -69°	0.07
4	H11-N1-C2-C3 -158°; N1-C2-C3-C4 -49°; C2-C3-C4-Cl5 -59°; C2-C3-C6-C7 -66°; C3-C6-C7-F8 -50°	0.28
5	H11-N1-C2-C3 68°; N1-C2-C3-C4 -51°; C2-C3-C4-Cl5 -59°; C2-C3-C6-C7 -159°; C3-C6-C7-F8 -63°	0.61

## Nc1ccc(/C=C/C=C/C=C/C(F)F)cc1

conformer	shape	ΔE (kcal/mol)
1	H17-N1-C2-C3 -27°; C4-C5-C6-C7 0°; C6-C7-C8-C9 -179°; C8-C9-C10-C11 -180°; C10-C11-C12-F13 -125°	0.00
2	H17-N1-C2-C3 26°; C4-C5-C6-C7 1°; C6-C7-C8-C9 179°; C8-C9-C10-C11 -26°; C10-C11-C12-F13 -119°	2.30
3	H17-N1-C2-C3 26°; C4-C5-C6-C7 -179°; C6-C7-C8-C9 -180°; C8-C9-C10-C11 -2°; C10-C11-C12-F13 -121°	2.41
4	H17-N1-C2-C3 157°; C4-C5-C6-C7 -169°; C6-C7-C8-C9 25°; C8-C9-C10-C11 -180°; C10-C11-C12-F13 -122°	2.60
5	H17-N1-C2-C3 -157°; C4-C5-C6-C7 2°; C6-C7-C8-C9 179°; C8-C9-C10-C11 -28°; C10-C11-C12-F13 126°	3.17

## Nc1ccc(/C=C/C=C/C=C\C(F)F)cc1

conformer	shape	ΔE (kcal/mol)
1	H17-N1-C2-C3 26°; C4-C5-C6-C7 9°; C6-C7-C8-C9 -179°; C8-C9-C10-C11 -179°; C10-C11-C12-F13 -121°	0.00
2	H17-N1-C2-C3 -157°; C4-C5-C6-C7 -1°; C6-C7-C8-C9 179°; C8-C9-C10-C11 -37°; C10-C11-C12-F13 97°	1.92
3	H17-N1-C2-C3 25°; C4-C5-C6-C7 169°; C6-C7-C8-C9 -25°; C8-C9-C10-C11 -180°; C10-C11-C12-F13 -120°	3.27
4	H17-N1-C2-C3 157°; C4-C5-C6-C7 -177°; C6-C7-C8-C9 21°; C8-C9-C10-C11 179°; C10-C11-C12-F13 -120°	3.31
5	H17-N1-C2-C3 -26°; C4-C5-C6-C7 169°; C6-C7-C8-C9 -28°; C8-C9-C10-C11 -37°; C10-C11-C12-F13 -144°	5.19